# Computed electron affinities of radicals (isolated molecules, 298.15 K, machine-learned potential, ±0.5 kcal/mol)

{"radical": "CS[C]1C(=O)OCC1CO", "anion": "CS[C-]1C(=O)OCC1CO", "electron_affinity_kcal_per_mol": 49.8}
{"radical": "CSC1C(=O)OCC1C[O]", "anion": "CSC1C(=O)OCC1C[O-]", "electron_affinity_kcal_per_mol": 62.5}